A distorted molecule: computed positions (Å) and forces (eV/Å, ±0.009); atoms in the order of the SMILES, hydrogens last

O=CCO[SiH2]C(F)(F)F:

Energy above the relaxed shape: 0.18 eV

atom x y z Fx Fy Fz
O1 -2.07 0.25 0.59 0.46 -0.58 0.42
C2 -1.71 -0.91 0.57 -0.86 0.62 -1.53
C3 -0.69 -1.41 -0.43 0.92 -0.51 1.50
O4 -0.17 -0.45 -1.25 0.58 1.80 -0.96
Si5 0.41 1.08 -0.97 -0.48 -1.37 0.60
C6 1.45 0.98 0.66 0.64 -1.25 0.24
F7 2.48 0.05 0.54 -0.77 0.54 -0.15
F8 2.03 2.12 0.98 0.35 0.91 -0.02
F9 0.78 0.58 1.76 -0.25 -0.10 -0.24
H10 -2.22 -1.70 1.11 0.00 -0.16 0.65
H11 0.13 -1.85 0.17 -0.31 -0.13 -0.09
H12 -1.09 -2.22 -1.02 -0.31 -0.06 -0.02
H13 -0.60 2.09 -0.76 -0.12 0.25 -0.07
H14 1.36 1.38 -2.01 0.16 0.05 -0.30